Bond strengths, calculated (gas phase, 298.15 K, machine-learned potential, ±0.5 kcal/mol)

**CC(C=O)CCBr**

bond	radicals formed	bond dissociation enthalpy (kcal/mol)
C-Br	[CH2]CC(C)C=O + [Br]	72.2
C-C	C[CH]C=O + [CH2]CBr	77.2
C-C	[CH3] + O=C[CH]CCBr	80.9
C-C	C[CH]CCBr + [CH]=O	82.8
C-H	C[C](C=O)CCBr + [H]	86.8
C-H	CC([C]=O)CCBr + [H]	89.7
C-C	[CH2]C(C)C=O + [CH2]Br	90.6
C-H	CC([CH]CBr)C=O + [H]	97.5
C-H	CC(C=O)C[CH]Br + [H]	99.1
C-H	[CH2]C(C=O)CCBr + [H]	101.8

**COC(=O)c1ccc(CN)nn1**

bond	radicals formed	bond dissociation enthalpy (kcal/mol)
C-H	COC(=O)c1ccc([CH]N)nn1 + [H]	75.0
C-N	[CH2]c1ccc(C(=O)OC)nn1 + [NH2]	75.2
C-O	[CH3] + NCc1ccc(C([O])=O)nn1	88.2
C-C	COC(=O)c1cc[c]nn1 + [CH2]N	94.8
C-H	[CH2]OC(=O)c1ccc(CN)nn1 + [H]	99.3
N-H	COC(=O)c1ccc(C[NH])nn1 + [H]	99.7
C-O	C[O] + NCc1ccc([C]=O)nn1	100.7
C-C	CO[C]=O + NCc1cc[c]nn1	101.1
C-H	COC(=O)c1c[c]c(CN)nn1 + [H]	111.6
C-H	COC(=O)c1[c]cc(CN)nn1 + [H]	113.2